Molecules relaxed and distorted, calculated positions (Å). Atoms in the order of the SMILES, hydrogens last

C=C[C@@H](CC)OC(=O)CO:

Relaxed:
22
positions
C -1.852 1.368 1.769
C -1.255 1.392 0.580
C -0.794 0.159 -0.128
C -1.306 0.066 -1.550
C -0.883 -1.218 -2.247
O 0.659 0.192 -0.219
C 1.329 -0.300 0.822
O 0.835 -0.816 1.794
C 2.820 -0.139 0.656
O 3.503 -0.759 1.709
H -2.012 0.434 2.293
H -2.188 2.276 2.249
H -1.079 2.331 0.067
H -1.070 -0.725 0.445
H -2.395 0.134 -1.505
H -0.955 0.938 -2.105
H -1.283 -1.260 -3.259
H -1.248 -2.091 -1.705
H 0.201 -1.288 -2.309
H 3.040 0.930 0.617
H 3.114 -0.574 -0.301
H 2.824 -1.054 2.328

55.0 kcal/mol higher:
22
positions
C -1.752 1.256 1.761
C -1.306 1.410 0.555
C -0.764 0.187 -0.139
C -1.403 0.064 -1.559
C -0.908 -1.193 -2.280
O 0.711 0.143 -0.172
C 1.434 -0.272 0.898
O 0.806 -0.799 1.825
C 2.787 -0.073 0.738
O 3.472 -0.706 1.666
H -2.047 0.473 2.361
H -2.157 2.236 2.294
H -1.111 2.388 0.115
H -1.065 -0.755 0.440
H -2.410 0.132 -1.531
H -0.969 0.993 -2.117
H -1.334 -1.300 -3.222
H -1.262 -2.115 -1.702
H 0.206 -1.304 -2.281
H 3.005 0.965 0.672
H 3.094 -0.581 -0.363
H 2.718 -1.099 2.350

C#C/C=C\N(C)CS(C)(=O)=O:

142.6 kcal/mol higher:
22
positions
C 2.236 1.856 -1.171
C 2.012 1.538 -0.275
C 1.574 1.108 1.136
C 0.290 0.621 1.516
N -0.793 0.158 0.935
C -1.890 -0.242 1.667
C -0.975 0.396 -0.489
S -0.814 -1.139 -1.456
C 0.831 -1.579 -1.180
O -1.686 -2.052 -0.941
O -0.860 -0.634 -2.860
H 2.583 2.275 -2.269
H 2.206 1.291 1.975
H 0.331 0.392 2.672
H -2.379 -1.055 1.151
H -2.591 0.621 1.814
H -1.521 -0.534 2.659
H -1.933 0.788 -0.738
H -0.213 1.190 -0.944
H 1.546 -0.794 -1.524
H 0.981 -1.760 -0.112
H 0.954 -2.498 -1.694

Relaxed:
22
positions
C 2.272 1.917 -1.258
C 1.910 1.549 -0.163
C 1.555 1.134 1.147
C 0.399 0.573 1.580
N -0.736 0.200 0.918
C -1.900 -0.229 1.678
C -0.941 0.445 -0.476
S -0.790 -1.047 -1.474
C 0.865 -1.582 -1.182
O -1.678 -2.035 -0.925
O -0.922 -0.645 -2.843
H 2.568 2.250 -2.222
H 2.302 1.294 1.910
H 0.347 0.348 2.637
H -2.386 -1.054 1.165
H -2.611 0.591 1.801
H -1.582 -0.569 2.660
H -1.959 0.784 -0.676
H -0.236 1.167 -0.874
H 1.553 -0.818 -1.534
H 0.993 -1.769 -0.119
H 0.976 -2.503 -1.749

CO[C@@H]1CC[C@@H](CC(=O)O)C1:

Relaxed:
25
positions
C 0.138 -3.142 -0.064
O 0.813 -2.101 0.605
C 1.281 -1.085 -0.270
C 2.151 -0.140 0.570
C 1.295 1.115 0.834
C -0.122 0.729 0.399
C -0.993 1.927 0.082
C -2.416 1.565 -0.244
O -2.906 0.470 -0.172
O -3.126 2.648 -0.631
C 0.144 -0.202 -0.780
H -0.818 -2.814 -0.480
H -0.047 -3.922 0.669
H 0.752 -3.549 -0.873
H 1.839 -1.557 -1.087
H 3.073 0.110 0.046
H 2.424 -0.655 1.489
H 1.643 1.945 0.215
H 1.338 1.444 1.872
H -0.597 0.143 1.189
H -1.029 2.623 0.924
H -0.590 2.496 -0.760
H -4.022 2.333 -0.801
H 0.505 0.383 -1.632
H -0.732 -0.761 -1.100

90.0 kcal/mol higher:
25
positions
C 0.152 -3.147 -0.074
O 0.772 -2.051 0.732
C 1.230 -1.055 -0.201
C 2.173 -0.281 0.593
C 1.243 1.136 0.783
C -0.208 0.817 0.382
C -1.165 1.961 0.011
C -2.461 1.588 -0.351
O -3.023 0.569 -0.221
O -3.093 2.615 -0.631
C 0.008 -0.125 -0.740
H -0.916 -2.829 -0.301
H -0.059 -3.889 0.689
H 0.618 -3.467 -0.795
H 1.651 -1.604 -1.186
H 3.025 0.154 -0.066
H 2.549 -0.664 1.414
H 1.701 1.834 0.168
H 1.217 1.424 1.905
H -0.434 0.148 1.152
H -1.111 2.611 0.827
H -0.688 2.474 -0.784
H -4.050 2.379 -0.821
H 0.538 0.439 -1.645
H -0.702 -0.768 -1.112

N#C[C@@H]1O[C@@H]1c1ccc(C(F)(F)F)cc1:

36.8 kcal/mol higher:
21
positions
N -0.611 3.615 0.560
C -1.364 2.928 0.321
C -2.503 2.051 0.084
O -2.894 1.126 1.067
C -2.308 0.605 -0.109
C -1.000 -0.029 -0.062
C -0.492 -0.759 -1.143
C 0.778 -1.273 -1.138
C 1.617 -1.112 -0.057
C 3.008 -1.726 -0.053
F 3.577 -1.424 -1.186
F 2.860 -3.097 -0.039
F 3.651 -1.297 1.010
C 1.163 -0.388 1.023
C -0.108 0.193 1.029
H -3.429 2.474 -0.367
H -3.005 0.099 -0.834
H -1.244 -0.807 -2.041
H 1.171 -1.831 -1.979
H 1.809 -0.271 1.952
H -0.547 0.669 1.912

Relaxed:
21
positions
N -0.573 3.669 0.557
C -1.452 2.945 0.355
C -2.560 2.053 0.084
O -2.868 1.106 1.101
C -2.320 0.607 -0.115
C -0.964 0.010 -0.067
C -0.507 -0.713 -1.169
C 0.767 -1.260 -1.164
C 1.582 -1.091 -0.049
C 2.945 -1.719 -0.058
F 3.626 -1.397 -1.165
F 2.866 -3.057 -0.032
F 3.683 -1.347 0.988
C 1.130 -0.383 1.056
C -0.145 0.169 1.046
H -3.413 2.521 -0.390
H -3.038 0.096 -0.746
H -1.148 -0.847 -2.030
H 1.126 -1.817 -2.018
H 1.769 -0.261 1.917
H -0.508 0.716 1.904

O=[N+]([O-])COC(=S)COc1ccccc1:

Relaxed:
24
positions
O 1.526 3.490 -2.053
N 1.901 2.479 -2.605
O 2.673 2.400 -3.545
C 1.365 1.147 -2.135
O 0.552 1.291 -1.021
C 1.147 1.452 0.175
S 2.740 1.526 0.451
C 0.100 1.621 1.256
O -1.125 1.001 0.971
C -1.146 -0.368 0.954
C -0.066 -1.174 1.297
C -0.211 -2.562 1.245
C -1.410 -3.138 0.857
C -2.484 -2.317 0.515
C -2.356 -0.939 0.561
H 0.750 0.772 -2.945
H 2.238 0.529 -1.948
H 0.525 1.293 2.204
H -0.118 2.687 1.325
H 0.880 -0.753 1.603
H 0.630 -3.185 1.513
H -1.511 -4.213 0.817
H -3.425 -2.753 0.211
H -3.175 -0.285 0.299

9.5 kcal/mol higher:
24
positions
O 1.514 3.470 -2.045
N 1.924 2.494 -2.600
O 2.638 2.368 -3.527
C 1.367 1.154 -2.157
O 0.543 1.301 -1.047
C 1.154 1.464 0.165
S 2.746 1.521 0.430
C 0.077 1.625 1.270
O -1.132 1.012 0.948
C -1.108 -0.378 0.944
C -0.050 -1.163 1.277
C -0.201 -2.547 1.264
C -1.390 -3.149 0.838
C -2.511 -2.316 0.524
C -2.390 -0.912 0.565
H 0.726 0.781 -2.962
H 2.236 0.552 -1.951
H 0.523 1.337 2.227
H -0.121 2.702 1.335
H 0.891 -0.745 1.601
H 0.639 -3.176 1.496
H -1.516 -4.187 0.841
H -3.432 -2.726 0.218
H -3.171 -0.283 0.305

C=C[C@@H](CO)OC(=O)CCl:

53.8 kcal/mol higher:
19
positions
C -0.355 1.326 -2.611
C -0.250 1.378 -1.285
C 0.347 0.566 -0.304
C 1.594 0.883 0.353
O 1.153 1.890 1.242
O -0.519 -0.268 0.396
C -0.317 -1.558 0.714
O 0.620 -2.218 0.363
C -1.481 -2.025 1.561
Cl -1.221 -3.630 2.235
H 0.057 0.498 -3.173
H -0.849 2.108 -3.167
H -0.658 2.209 -0.725
H 0.851 -0.451 -1.151
H 2.331 1.346 -0.300
H 2.073 0.059 0.887
H 0.526 1.491 1.848
H -1.644 -1.322 2.372
H -2.373 -2.046 0.940

Relaxed:
19
positions
C -0.355 1.326 -2.611
C -0.250 1.378 -1.285
C 0.463 0.331 -0.499
C 1.594 0.883 0.353
O 1.153 1.890 1.242
O -0.519 -0.268 0.396
C -0.317 -1.558 0.714
O 0.620 -2.218 0.363
C -1.481 -2.025 1.561
Cl -1.221 -3.630 2.235
H 0.057 0.498 -3.173
H -0.849 2.108 -3.167
H -0.658 2.209 -0.725
H 0.851 -0.451 -1.151
H 2.331 1.346 -0.300
H 2.073 0.059 0.887
H 0.526 1.491 1.848
H -1.644 -1.322 2.372
H -2.373 -2.046 0.940

COC[C@@H](C=O)/C=C/N:

12.0 kcal/mol higher:
20
positions
C 0.436 -2.043 -2.692
O 0.451 -1.829 -1.298
C 0.020 -0.435 -1.029
C 0.255 -0.182 0.426
C 1.704 -0.174 0.778
O 2.643 0.056 -0.045
C -0.277 1.088 0.917
C -1.144 1.201 1.919
N -1.624 2.378 2.534
H -0.548 -1.931 -3.133
H 0.782 -3.076 -2.792
H 1.175 -1.434 -3.145
H -1.046 -0.314 -1.243
H 0.620 0.239 -1.622
H -0.217 -1.046 1.027
H 2.027 -0.381 1.818
H 0.079 2.008 0.438
H -1.480 0.321 2.473
H -1.478 3.192 1.899
H -2.524 2.352 2.882

Relaxed:
20
positions
C 0.458 -2.050 -2.686
O 0.427 -1.796 -1.301
C 0.036 -0.471 -1.023
C 0.276 -0.221 0.450
C 1.760 -0.197 0.764
O 2.617 0.085 -0.035
C -0.288 1.093 0.912
C -1.134 1.204 1.943
N -1.596 2.394 2.493
H -0.526 -1.897 -3.140
H 0.757 -3.085 -2.820
H 1.181 -1.397 -3.184
H -1.024 -0.325 -1.261
H 0.627 0.234 -1.616
H -0.179 -1.028 1.029
H 2.016 -0.395 1.820
H 0.061 1.984 0.400
H -1.471 0.316 2.464
H -1.478 3.204 1.907
H -2.521 2.347 2.884